Acidities (computed, isolated molecules, 298.15 K, ±2 kJ/mol):

C=CCC(C)CCN

{"ion_formed": "C=CCC(C)CC[NH-]", "atom": "N", "deprotonation_enthalpy_kj_per_mol": 1643}

C=CCC(C)C[N+](=O)[O-]

{"ion_formed": "C=CCC(C)[CH-][N+](=O)[O-]", "atom": "C", "deprotonation_enthalpy_kj_per_mol": 1480}

CC(=O)CC(C)CBr

{"ion_formed": "CC(=O)[CH-]C(C)CBr", "atom": "C", "deprotonation_enthalpy_kj_per_mol": 1490}
{"ion_formed": "[CH2-]C(=O)CC(C)CBr", "atom": "C", "deprotonation_enthalpy_kj_per_mol": 1516}

CC(=O)CC(C)CC#N

{"ion_formed": "CC(=O)[CH-]C(C)CC#N", "atom": "C", "deprotonation_enthalpy_kj_per_mol": 1483}
{"ion_formed": "[CH2-]C(=O)CC(C)CC#N", "atom": "C", "deprotonation_enthalpy_kj_per_mol": 1498}
{"ion_formed": "CC(=O)CC(C)[CH-]C#N", "atom": "C", "deprotonation_enthalpy_kj_per_mol": 1551}